# Heats of reaction (computed, gas phase, 298.15 K, machine-learned potential, ±0.03 eV)

reaction: heat of reaction (eV)
- N#CCC1C=CCCC1[N+](=O)[O-] + water, O -> N#CCC1CC(O)CCC1[N+](=O)[O-]: -0.484
- NC(CC(F)F)N=O + methane, C -> CCC(N)N=O + FCF: 0.374
- CCC1CCCCC1[N+](=O)[O-] + chlorine, ClCl -> CCC1CCCCC1(Cl)[N+](=O)[O-] + hydrogen chloride, Cl: -1.135